# Effects of one substituent, computed (gas phase, 298.15 K, ±0.5 kcal/mol)

## Bond dissociation enthalpy

substituent,molecule,product,bond dissociation enthalpy (kcal/mol)
bromo,BrCOCOCc1ccncc1,BrCOCO[CH]c1ccncc1 + [H],86.8
methoxy,COCOCOCc1ccncc1,COCOCO[CH]c1ccncc1 + [H],83.4
phenyl,c1ccc(COCOCc2ccncc2)cc1,[CH](OCOCc1ccccc1)c1ccncc1 + [H],84.6
H,COCOCc1ccncc1,COCO[CH]c1ccncc1 + [H],83.3
methylsulfinyl,CS(=O)COCOCc1ccncc1,CS(=O)COCO[CH]c1ccncc1 + [H],86.0
dimethylphosphino,CP(C)COCOCc1ccncc1,CP(C)COCO[CH]c1ccncc1 + [H],83.4

substituent,molecule,product,bond dissociation enthalpy (kcal/mol)
oxiranyl,O=C(O)CCC(=O)CC1CO1,O=C(O)C[CH]C(=O)CC1CO1 + [H],93.8
benzyl,O=C(O)CCC(=O)CCc1ccccc1,O=C(O)C[CH]C(=O)CCc1ccccc1 + [H],92.8
carboxymethyl,O=C(O)CCC(=O)CCC(=O)O,O=C(O)C[CH]C(=O)CCC(=O)O + [H],94.5
trimethylsilyl,C[Si](C)(C)CC(=O)CCC(=O)O,C[Si](C)(C)CC(=O)[CH]CC(=O)O + [H],94.8
bromo,O=C(O)CCC(=O)CBr,O=C(O)C[CH]C(=O)CBr + [H],94.0
hydroxy,O=C(O)CCC(=O)CO,O=C(O)C[CH]C(=O)CO + [H],93.7
H,CC(=O)CCC(=O)O,CC(=O)[CH]CC(=O)O + [H],93.8

## Hydrogenation of the C=N bond with [H][H]

substituent,molecule,product,reaction enthalpy (kcal/mol)
cyclobutyl,N=C(CC1CCC1)OCCCl,NC(CC1CCC1)OCCCl,-12.5
ethyl,CCCC(=N)OCCCl,CCCC(N)OCCCl,-12.8
carbamoyl,N=C(CC(N)=O)OCCCl,NC(=O)CC(N)OCCCl,-13.8
trimethylsilyl,C[Si](C)(C)CC(=N)OCCCl,C[Si](C)(C)CC(N)OCCCl,-10.0
methoxycarbonyl,COC(=O)CC(=N)OCCCl,COC(=O)CC(N)OCCCl,-14.0
H,CC(=N)OCCCl,CC(N)OCCCl,-12.0
methyl,CCC(=N)OCCCl,CCC(N)OCCCl,-12.8